# Electron affinities of radicals, computed (gas phase, 298.15 K, ±0.6 kcal/mol)

radical	anion	electron affinity (kcal/mol)
[CH2]C(=O)Oc1ccc(CF)cc1	[CH2-]C(=O)Oc1ccc(CF)cc1	54.1
[O]N=Cc1nnoc1CCC12CCCCC1NCCC2	[O-]N=Cc1nnoc1CCC12CCCCC1NCCC2	54.6
ON=Cc1nnoc1CCC12CCCCC1[N]CCC2	ON=Cc1nnoc1CCC12CCCCC1[N-]CCC2	27.7
CC[CH]C(=O)N(C)COC(C)=O	CC[CH-]C(=O)N(C)COC(C)=O	41.6
[CH2]C(=O)OCN(C)C(=O)CCC	[CH2-]C(=O)OCN(C)C(=O)CCC	51.7
CN(COC(F)(F)F)C1CCCC2COCCC21B([O])O	CN(COC(F)(F)F)C1CCCC2COCCC21B([O-])O	82.0